**Conformers (computed, isolated molecules, atoms numbered as in the SMILES, hydrogens last, ±0.4 kJ/mol)**

C=C[C@@H](N/C=C/COC)C(C)(C)C:

conformer: shape | energy above the lowest (kJ/mol)
- 1: C1-C2-C3-N4 115°; C2-C3-N4-C5 -73°; C3-N4-C5-C6 -17°; C5-C6-C7-O8 -117°; C6-C7-O8-C9 -176° | 0.00
- 2: C1-C2-C3-N4 116°; C2-C3-N4-C5 -68°; C3-N4-C5-C6 148°; C5-C6-C7-O8 118°; C6-C7-O8-C9 177° | 1.38
- 3: C1-C2-C3-N4 120°; C2-C3-N4-C5 -121°; C3-N4-C5-C6 -22°; C5-C6-C7-O8 -113°; C6-C7-O8-C9 -176° | 1.69
- 4: C1-C2-C3-N4 122°; C2-C3-N4-C5 -122°; C3-N4-C5-C6 -21°; C5-C6-C7-O8 2°; C6-C7-O8-C9 -177° | 5.79
- 5: C1-C2-C3-N4 121°; C2-C3-N4-C5 -122°; C3-N4-C5-C6 -22°; C5-C6-C7-O8 19°; C6-C7-O8-C9 77° | 7.74

C=C[C@@H](N/C=C\COC)C(C)(C)C:

- 1: C1-C2-C3-N4 -6°; C2-C3-N4-C5 -76°; C3-N4-C5-C6 159°; C5-C6-C7-O8 -50°; C6-C7-O8-C9 178°; hydrogen bond N4-H···O8 2.13 Å | 0.00
- 2: C1-C2-C3-N4 123°; C2-C3-N4-C5 -66°; C3-N4-C5-C6 -158°; C5-C6-C7-O8 45°; C6-C7-O8-C9 66°; hydrogen bond N4-H···O8 2.07 Å | 0.58
- 3: C1-C2-C3-N4 114°; C2-C3-N4-C5 -75°; C3-N4-C5-C6 149°; C5-C6-C7-O8 39°; C6-C7-O8-C9 66°; hydrogen bond N4-H···O8 2.14 Å | 2.53
- 4: C1-C2-C3-N4 126°; C2-C3-N4-C5 -64°; C3-N4-C5-C6 -159°; C5-C6-C7-O8 50°; C6-C7-O8-C9 -177°; hydrogen bond N4-H···O8 2.09 Å | 4.28
- 5: C1-C2-C3-N4 115°; C2-C3-N4-C5 -68°; C3-N4-C5-C6 148°; C5-C6-C7-O8 -138°; C6-C7-O8-C9 -178° | 13.82

C=C[C@@H](N/C=C/COC)C(F)F:

- 1: C1-C2-C3-N4 -14°; C2-C3-N4-C5 -71°; C3-N4-C5-C6 -147°; C5-C6-C7-O8 -120°; C6-C7-O8-C9 69° | 0.00
- 2: C1-C2-C3-N4 16°; C2-C3-N4-C5 -165°; C3-N4-C5-C6 16°; C5-C6-C7-O8 106°; C6-C7-O8-C9 69° | 0.45
- 3: C1-C2-C3-N4 10°; C2-C3-N4-C5 -160°; C3-N4-C5-C6 -150°; C5-C6-C7-O8 -116°; C6-C7-O8-C9 68° | 0.56
- 4: C1-C2-C3-N4 129°; C2-C3-N4-C5 -59°; C3-N4-C5-C6 -146°; C5-C6-C7-O8 111°; C6-C7-O8-C9 176° | 0.65
- 5: C1-C2-C3-N4 115°; C2-C3-N4-C5 -71°; C3-N4-C5-C6 146°; C5-C6-C7-O8 -113°; C6-C7-O8-C9 -176° | 1.18

C=C[C@@H](N/C=C/COC)N(C)C:

- 1: C1-C2-C3-N4 135°; C2-C3-N4-C5 -58°; C3-N4-C5-C6 -146°; C5-C6-C7-O8 -119°; C6-C7-O8-C9 -177° | 0.00
- 2: C1-C2-C3-N4 112°; C2-C3-N4-C5 63°; C3-N4-C5-C6 -149°; C5-C6-C7-O8 114°; C6-C7-O8-C9 -69° | 0.11
- 3: C1-C2-C3-N4 16°; C2-C3-N4-C5 -143°; C3-N4-C5-C6 13°; C5-C6-C7-O8 113°; C6-C7-O8-C9 177° | 0.86
- 4: C1-C2-C3-N4 115°; C2-C3-N4-C5 -139°; C3-N4-C5-C6 -159°; C5-C6-C7-O8 113°; C6-C7-O8-C9 -68° | 2.66
- 5: C1-C2-C3-N4 112°; C2-C3-N4-C5 -73°; C3-N4-C5-C6 -15°; C5-C6-C7-O8 -3°; C6-C7-O8-C9 178° | 3.15